Calculated enthalpies of isomers (isolated molecules, 298.15 K)

C8H17N3O2 (±0.01 eV):

{"isomer": "CO[C@]12CC[C@H](NO)[C@]1(NN)CC2", "enthalpy_above_the_lowest_of_these_ev": 1.117}
{"isomer": "CO[C@]12CC[C@@H](NO)[C@]1(NN)CC2", "enthalpy_above_the_lowest_of_these_ev": 1.052}
{"isomer": "CO[C@]12CC[C@H](NO)[C@@]1(NN)CC2", "enthalpy_above_the_lowest_of_these_ev": 0.081}
{"isomer": "CO[C@]12CC[C@@H](NO)[C@@]1(NN)CC2", "enthalpy_above_the_lowest_of_these_ev": 0.000}

C9H13ClN4O2 (±0.03 eV):

{"isomer": "C=C(Cl)OC(=O)c1n[nH]c(NC(C)(C)C)n1", "enthalpy_above_the_lowest_of_these_ev": 0.993}
{"isomer": "COCN(CCl)c1cc(NC(C)=O)ncn1", "enthalpy_above_the_lowest_of_these_ev": 0.019}
{"isomer": "CC(=O)c1nc(Cl)n(C(=O)NC(C)(C)C)n1", "enthalpy_above_the_lowest_of_these_ev": 0.000}

C6H5F2N (±0.018 eV):

{"isomer": "N#CCC1=C[C@H]1C(F)F", "enthalpy_above_the_lowest_of_these_ev": 2.468}
{"isomer": "C#C/C=C/C=N/C(F)F", "enthalpy_above_the_lowest_of_these_ev": 2.359}
{"isomer": "N#CC=C=CCC(F)F", "enthalpy_above_the_lowest_of_these_ev": 1.672}
{"isomer": "FC(F)c1ccncc1", "enthalpy_above_the_lowest_of_these_ev": 0.000}